Acidities, computed (isolated molecules, 298.15 K, machine-learned potential, ±1.9 kJ/mol):

CCCC(N)CN:

ion formed,atom,deprotonation enthalpy (kJ/mol)
CCCC([NH-])CN,N,1624
CCCC(N)C[NH-],N,1639

CCCC(N)CN(C)C:

ion formed,atom,deprotonation enthalpy (kJ/mol)
CCCC([NH-])CN(C)C,N,1645

CCCC(N)CNC(C)=O:

ion formed,atom,deprotonation enthalpy (kJ/mol)
CCCC(N)C[N-]C(C)=O,N,1493
[CH2-]C(=O)NCC(N)CCC,C,1562
CCCC([NH-])CNC(C)=O,N,1578

CCCC(N)CS:

ion formed,atom,deprotonation enthalpy (kJ/mol)
CCCC(N)C[S-],S,1461

CCCC(N)CSC:

ion formed,atom,deprotonation enthalpy (kJ/mol)
CCCC([NH-])CSC,N,1626